Calculated bonds broken and formed (gas phase, 298.15 K, bond dissociation enthalpies in kJ/mol, ±2 kJ/mol)

CC(=O)OC(O)C(=O)OCCO + [H][H] → CC(=O)OC(O)C(=O)O + CCO: ΔH -66 kJ/mol
  broken: O-C in CC(=O)OC(O)C(=O)OCCO 393, H-H in [H][H] 435
  formed: O-H in CC(=O)OC(O)C(=O)O 468, C-H in CCO 426

CC(CS(C)(=O)=O)C(=O)O + F → O=C(O)F + CCCS(C)(=O)=O: ΔH 28 kJ/mol
  broken: C-C in CC(CS(C)(=O)=O)C(=O)O 373, F-H in F 570
  formed: C-F in O=C(O)F 509, C-H in CCCS(C)(=O)=O 406

COC(=O)C(=CCC(C)=O)C1CC1 + O → CC(=O)O + CC=C(C(=O)OC)C1CC1: ΔH -36 kJ/mol
  broken: C-C in COC(=O)C(=CCC(C)=O)C1CC1 279, O-H in O 496
  formed: C-O in CC(=O)O 457, C-H in CC=C(C(=O)OC)C1CC1 354